Relaxed molecules, calculated positions (Å). Atoms in the order of the SMILES, hydrogens last

**CS(=O)(=O)[C@@H]1CC[C@@H](S(C)(=O)=O)C1=O**

Double bonds: S2=O3, S2=O4, S9=O11, S9=O12, C13=O14

Angles: C1–S2–O3 109°, C1–S2–O4 108°, C1–S2–C5 104°, O3–S2–O4 120°, O3–S2–C5 107°, O4–S2–C5 108°, S2–C5–C6 109°, S2–C5–C13 108°, C6–C5–C13 105°, C5–C6–C7 105°, C6–C7–C8 105°, C7–C8–S9 110°, C7–C8–C13 105°, S9–C8–C13 108°, C8–S9–C10 104°, C8–S9–O11 107°, C8–S9–O12 108°, C10–S9–O11 109°, C10–S9–O12 109°, O11–S9–O12 120°, C5–C13–C8 109°, C5–C13–O14 126°, C8–C13–O14 126°

C8 [C@@H]: H23, S9, C13 clockwise seen from C7

26
CS(=O)(=O)[C@@H]1CC[C@@H](S(C)(=O)=O)C1=O
C 3.461 -0.106 -0.116
S 2.205 -0.015 -1.348
O 1.850 1.364 -1.543
O 2.608 -0.812 -2.467
C 0.784 -0.810 -0.589
C -0.361 -0.885 -1.603
C -1.171 0.406 -1.396
C -1.038 0.729 0.095
S -2.382 -0.045 1.001
C -2.161 0.515 2.656
O -2.147 -1.462 0.958
O -3.613 0.489 0.500
C 0.272 0.087 0.534
O 0.817 0.261 1.595
H 3.101 0.356 0.798
H 4.304 0.444 -0.526
H 3.725 -1.148 0.039
H 1.120 -1.771 -0.205
H -0.969 -1.756 -1.365
H 0.006 -0.988 -2.621
H -2.211 0.298 -1.696
H -0.729 1.223 -1.961
H -1.059 1.791 0.335
H -1.160 0.263 2.990
H -2.913 -0.012 3.241
H -2.336 1.586 2.690

**COC(=O)/C=C/C=C\C=C\Oc1ccccc1**

Double bonds: C3=O4, C5=C6, C7=C8, C9=C10
Aromatic bonds: C12:C13, C12:C17, C13:C14, C14:C15, C15:C16, C16:C17

Angles: C1–O2–C3 114°, O2–C3–O4 123°, O2–C3–C5 111°, O4–C3–C5 126°, C3–C5–C6 120°, C5–C6–C7 124°, C6–C7–C8 125°, C7–C8–C9 126°, C8–C9–C10 121°, C9–C10–O11 121°, C10–O11–C12 118°, O11–C12–C13 116°, O11–C12–C17 123°, C13–C12–C17 121°, C12–C13–C14 119°, C13–C14–C15 120°, C14–C15–C16 120°, C15–C16–C17 121°, C12–C17–C16 119°

C5=C6 E: C3 and C7 on opposite sides
C7=C8 Z: C6 and C9 on the same side
C9=C10 E: C8 and O11 on opposite sides

31
COC(=O)/C=C/C=C\C=C\Oc1ccccc1
C -5.403 4.748 0.747
O -5.237 3.391 0.329
C -3.960 2.967 0.324
O -3.028 3.668 0.642
C -3.871 1.565 -0.117
C -2.675 0.961 -0.209
C -2.503 -0.408 -0.631
C -1.315 -1.044 -0.744
C -0.015 -0.483 -0.465
C 1.097 -1.212 -0.622
O 2.326 -0.660 -0.444
C 3.369 -1.509 -0.155
C 4.631 -1.099 -0.571
C 5.733 -1.891 -0.283
C 5.578 -3.088 0.412
C 4.313 -3.481 0.828
C 3.199 -2.691 0.554
H -6.468 4.942 0.696
H -4.857 5.417 0.086
H -5.037 4.878 1.762
H -4.795 1.056 -0.357
H -1.805 1.550 0.050
H -3.404 -0.961 -0.871
H -1.327 -2.076 -1.073
H 0.084 0.541 -0.132
H 1.084 -2.246 -0.946
H 4.727 -0.171 -1.116
H 6.713 -1.576 -0.609
H 6.438 -3.704 0.631
H 4.185 -4.402 1.379
H 2.221 -2.983 0.907

**CC#CCC(=O)C(=O)Cc1ccc(Cl)cc1**

Double bonds: C5=O6, C7=O8
Triple bond: C2#C3
Aromatic bonds: C10:C11, C10:C16, C11:C12, C12:C13, C13:C15, C15:C16

Angles: C1–C2–C3 179°, C2–C3–C4 175°, C3–C4–C5 107°, C4–C5–O6 124°, C4–C5–C7 116°, O6–C5–C7 120°, C5–C7–O8 119°, C5–C7–C9 116°, O8–C7–C9 124°, C7–C9–C10 108°, C9–C10–C11 120°, C9–C10–C16 121°, C11–C10–C16 119°, C10–C11–C12 121°, C11–C12–C13 119°, C12–C13–Cl14 119°, C12–C13–C15 121°, Cl14–C13–C15 119°, C13–C15–C16 119°, C10–C16–C15 121°

27
CC#CCC(=O)C(=O)Cc1ccc(Cl)cc1
C -0.476 -1.100 -2.748
C 0.732 -0.670 -2.052
C 1.745 -0.321 -1.499
C 2.902 0.161 -0.742
C 2.379 0.797 0.527
O 2.385 1.985 0.742
C 1.821 -0.164 1.588
O 2.332 -1.251 1.727
C 0.648 0.338 2.393
C -0.567 0.311 1.497
C -1.275 -0.877 1.325
C -2.349 -0.946 0.450
C -2.706 0.189 -0.269
Cl -4.028 0.105 -1.386
C -2.015 1.382 -0.118
C -0.946 1.436 0.768
H -1.174 -0.271 -2.856
H -0.978 -1.891 -2.192
H -0.233 -1.477 -3.739
H 3.555 -0.672 -0.482
H 3.460 0.909 -1.299
H 0.524 -0.317 3.252
H 0.852 1.357 2.724
H -0.981 -1.760 1.878
H -2.902 -1.863 0.319
H -2.309 2.251 -0.687
H -0.394 2.359 0.882

**COc1ccc([C@@H](CCN)N=O)cc1**

Double bond: N11=O12
Aromatic bonds: C3:C4, C3:C14, C4:C5, C5:C6, C6:C13, C13:C14

Angles: C1–O2–C3 117°, O2–C3–C4 124°, O2–C3–C14 116°, C4–C3–C14 120°, C3–C4–C5 120°, C4–C5–C6 121°, C5–C6–C7 121°, C5–C6–C13 118°, C7–C6–C13 120°, C6–C7–C8 114°, C6–C7–N11 107°, C8–C7–N11 106°, C7–C8–C9 112°, C8–C9–N10 110°, C7–N11–O12 113°, C6–C13–C14 121°, C3–C14–C13 120°

C7 [C@@H]: H20, C8, N11 clockwise seen from C6

28
COc1ccc([C@@H](CCN)N=O)cc1
C 4.139 -2.012 -0.446
O 3.767 -0.654 -0.583
C 2.519 -0.314 -0.171
C 1.596 -1.207 0.368
C 0.339 -0.747 0.754
C -0.014 0.590 0.614
C -1.362 1.091 1.050
C -2.539 0.351 0.423
C -2.576 0.516 -1.086
N -3.715 -0.219 -1.630
N -1.463 0.864 2.531
O -1.675 1.873 3.157
C 0.928 1.473 0.083
C 2.178 1.032 -0.313
H 4.114 -2.324 0.599
H 5.155 -2.082 -0.820
H 3.488 -2.661 -1.034
H 1.838 -2.251 0.494
H -0.365 -1.449 1.180
H -1.443 2.167 0.878
H -3.466 0.736 0.858
H -2.487 -0.711 0.667
H -1.666 0.096 -1.516
H -2.584 1.586 -1.332
H -4.582 0.209 -1.334
H -3.707 -0.189 -2.640
H 0.675 2.521 -0.022
H 2.908 1.711 -0.729

**C=C[C@@H](O/C=C\Cl)[S@](C)=O**

Double bonds: C1=C2, C5=C6, S8=O10

Angles: C1–C2–C3 124°, C2–C3–O4 110°, C2–C3–S8 109°, O4–C3–S8 112°, C3–O4–C5 117°, O4–C5–C6 121°, C5–C6–Cl7 122°, C3–S8–C9 96°, C3–S8–O10 106°, C9–S8–O10 107°

C3 [C@@H]: H14, O4, S8 clockwise seen from C2
C5=C6 Z: O4 and Cl7 on the same side

19
C=C[C@@H](O/C=C\Cl)[S@](C)=O
C -0.954 -1.460 1.928
C 0.106 -0.654 1.940
C 0.780 -0.151 0.712
O 0.188 -0.700 -0.429
C 0.892 -0.597 -1.590
C 0.359 -0.964 -2.750
Cl -1.256 -1.543 -2.878
S 0.746 1.706 0.703
C -0.970 1.867 0.212
O 1.572 2.123 -0.459
H -1.378 -1.810 0.999
H -1.403 -1.788 2.854
H 0.531 -0.308 2.874
H 1.857 -0.356 0.732
H 1.894 -0.196 -1.532
H 0.912 -0.901 -3.670
H -1.171 2.934 0.161
H -1.604 1.394 0.958
H -1.099 1.404 -0.764

**COCC(=O)/C=C(\O)[N+](=O)[O-]**

Double bonds: C4=O5, C6=C7, N9=O10

Angles: C1–O2–C3 112°, O2–C3–C4 111°, C3–C4–O5 118°, C3–C4–C6 120°, O5–C4–C6 122°, C4–C6–C7 117°, C6–C7–O8 127°, C6–C7–N9 120°, O8–C7–N9 113°, C7–N9–O10 117°, C7–N9–O11 117°, O10–N9–O11 126°

C6=C7 Z: C4 and O8 on the same side

18
COCC(=O)/C=C(\O)[N+](=O)[O-]
C 0.014 2.342 2.181
O 0.088 1.224 1.322
C -0.835 1.317 0.275
C -0.703 0.139 -0.656
O -1.484 0.058 -1.609
C 0.329 -0.851 -0.415
C 0.405 -1.883 -1.283
O -0.346 -2.095 -2.326
N 1.432 -2.940 -1.094
O 2.200 -2.796 -0.157
O 1.421 -3.863 -1.884
H 0.249 3.264 1.643
H 0.744 2.189 2.970
H -0.982 2.433 2.621
H -0.682 2.226 -0.319
H -1.867 1.335 0.644
H 1.002 -0.773 0.417
H -0.984 -1.327 -2.330

**CC(=O)CCC(=S)c1ccc(C#N)cc1**

Double bonds: C2=O3, C6=S7
Triple bond: C12#N13
Aromatic bonds: C8:C9, C8:C15, C9:C10, C10:C11, C11:C14, C14:C15

Angles: C1–C2–O3 122°, C1–C2–C4 117°, O3–C2–C4 121°, C2–C4–C5 112°, C4–C5–C6 114°, C5–C6–S7 122°, C5–C6–C8 117°, S7–C6–C8 121°, C6–C8–C9 120°, C6–C8–C15 120°, C9–C8–C15 119°, C8–C9–C10 121°, C9–C10–C11 120°, C10–C11–C12 120°, C10–C11–C14 120°, C12–C11–C14 120°, C11–C12–N13 180°, C11–C14–C15 120°, C8–C15–C14 120°

26
CC(=O)CCC(=S)c1ccc(C#N)cc1
C -0.380 2.559 3.427
C -0.627 1.562 2.331
O -0.179 0.436 2.370
C -1.463 2.034 1.159
C -1.402 1.061 -0.002
C -0.038 0.952 -0.647
S 0.916 2.252 -0.878
C 0.378 -0.388 -1.117
C 1.030 -0.534 -2.345
C 1.427 -1.785 -2.787
C 1.200 -2.905 -1.984
C 1.616 -4.202 -2.437
N 1.948 -5.248 -2.804
C 0.571 -2.768 -0.747
C 0.150 -1.518 -0.323
H 0.318 3.313 3.058
H -1.301 3.076 3.695
H 0.046 2.065 4.295
H -2.491 2.142 1.513
H -1.128 3.028 0.860
H -2.087 1.387 -0.789
H -1.740 0.078 0.319
H 1.213 0.342 -2.950
H 1.914 -1.901 -3.744
H 0.418 -3.638 -0.125
H -0.306 -1.404 0.650

**C=C(C)/C=C/C=C\C=C\C**

Double bonds: C1=C2, C4=C5, C6=C7, C8=C9

Angles: C1–C2–C3 121°, C1–C2–C4 120°, C3–C2–C4 119°, C2–C4–C5 125°, C4–C5–C6 123°, C5–C6–C7 126°, C6–C7–C8 126°, C7–C8–C9 123°, C8–C9–C10 124°

C4=C5 E: C2 and C6 on opposite sides
C6=C7 Z: C5 and C8 on the same side
C8=C9 E: C7 and C10 on opposite sides

24
C=C(C)/C=C/C=C\C=C\C
C 3.764 0.115 -2.328
C 2.585 -0.190 -1.762
C 1.867 -1.466 -2.089
C 1.981 0.730 -0.809
C 0.805 0.535 -0.176
C 0.257 1.492 0.758
C -0.912 1.373 1.427
C -1.842 0.266 1.337
C -2.987 0.216 2.035
C -3.970 -0.906 1.966
H 4.274 1.037 -2.086
H 4.235 -0.548 -3.039
H 2.432 -2.051 -2.811
H 0.880 -1.261 -2.508
H 1.720 -2.071 -1.193
H 2.534 1.643 -0.606
H 0.246 -0.371 -0.371
H 0.850 2.383 0.927
H -1.195 2.176 2.098
H -1.603 -0.558 0.676
H -3.225 1.042 2.697
H -3.635 -1.679 1.277
H -4.117 -1.360 2.947
H -4.945 -0.549 1.633